**Conformers, computed (isolated molecules, atoms numbered as in the SMILES, hydrogens last, from a machine-learned potential, ±0.4 kJ/mol)**

**C=C/C=C(\CC(=O)O)C(=O)CF**

conformer: shape | energy above the lowest (kJ/mol)
1: C1-C2-C3-C4 180°; C3-C4-C5-C6 115°; C4-C5-C6-O7 -7°; C5-C6-O8-H19 180°; C3-C4-C9-O10 163° | 0.00
2: C1-C2-C3-C4 179°; C3-C4-C5-C6 75°; C4-C5-C6-O7 -115°; C5-C6-O8-H19 -178°; C3-C4-C9-O10 165° | 0.04
3: C1-C2-C3-C4 179°; C3-C4-C5-C6 91°; C4-C5-C6-O7 -108°; C5-C6-O8-H19 -2°; C3-C4-C9-O10 -165°; hydrogen bond O8-H···O10 1.89 Å | 0.50
4: C1-C2-C3-C4 -179°; C3-C4-C5-C6 132°; C4-C5-C6-O7 2°; C5-C6-O8-H19 -180°; C3-C4-C9-O10 -20° | 1.44
5: C1-C2-C3-C4 180°; C3-C4-C5-C6 -121°; C4-C5-C6-O7 -160°; C5-C6-O8-H19 179°; C3-C4-C9-O10 -170° | 3.92

**CP(C)C(=C=O)CCCl**

1: C1-P2-C4-C5 63°; P2-C4-C7-C8 -73°; C4-C7-C8-Cl9 -66° | 0.00
2: C1-P2-C4-C5 50°; P2-C4-C7-C8 75°; C4-C7-C8-Cl9 -177° | 1.21
3: C1-P2-C4-C5 40°; P2-C4-C7-C8 -94°; C4-C7-C8-Cl9 63° | 3.11

**O=C(O)CC(=O)/N=C\CCl**

1: O1-C2-O3-H11 0°; O1-C2-C4-C5 -2°; C2-C4-C5-O6 115°; C4-C5-N7-C8 116°; N7-C8-C9-Cl10 136° | 0.00
2: O1-C2-O3-H11 -1°; O1-C2-C4-C5 -9°; C2-C4-C5-O6 110°; C4-C5-N7-C8 123°; N7-C8-C9-Cl10 -145° | 0.50
3: O1-C2-O3-H11 -2°; O1-C2-C4-C5 137°; C2-C4-C5-O6 130°; C4-C5-N7-C8 120°; N7-C8-C9-Cl10 -130° | 3.81